Isomers, computed (isolated molecules, 298.15 K)

C17H23Cl (±0.3 kcal/mol):

isomer	ΔH relative to the lowest isomer listed (kcal/mol)
C=C[C@@H](C[C@@H](C=C)C(C)(C)C)c1ccc(Cl)cc1	0.0
C=C[C@H](C[C@@H](C=C)C(C)(C)C)c1ccc(Cl)cc1	0.7

C13H9F3 (±0.3 kcal/mol):

isomer	ΔH relative to the lowest isomer listed (kcal/mol)
C#C/C=C\C=C\c1ccc(C(F)(F)F)cc1	0.0
C#C/C=C/C=C/c1ccc(C(F)(F)F)cc1	0.4
C#C/C=C\C=C/c1ccc(C(F)(F)F)cc1	2.7
C#C/C=C/C=C\c1ccc(C(F)(F)F)cc1	2.8

C7H11N7 (±0.6 kcal/mol):

isomer	ΔH relative to the lowest isomer listed (kcal/mol)
NCCc1n[nH]cc1Nc1nc[nH]n1	0.0
C[C@H](CCc1c[nH]nn1)c1nnn[nH]1	24.2
C=C([C@H](N)C#N)n1nnnc1N(C)C	47.0

C14H30N3OPSi (±0.3 kcal/mol):

isomer	ΔH relative to the lowest isomer listed (kcal/mol)
CP(C)C[Si](C)(C)[C@H]1C[C@H]1NC[C@@]1(/C=N\O)CCNC1	0.0
CP(C)C[Si](C)(C)[C@H]1C[C@H]1NC[C@@]1(/C=N/O)CCNC1	0.0
CP(C)C[Si](C)(C)[C@H]1C[C@H]1NC[C@]1(/C=N/O)CCNC1	1.5
CP(C)C[Si](C)(C)[C@H]1C[C@H]1NC[C@]1(/C=N\O)CCNC1	1.7

C13H22BNO6S (±0.3 kcal/mol):

isomer	ΔH relative to the lowest isomer listed (kcal/mol)
COCOB(O)c1c[nH]cc1OC[C@H]1CCC[C@@H]1S(C)(=O)=O	0.0
COCOB(O)c1c[nH]cc1OC[C@H]1CCC[C@H]1S(C)(=O)=O	1.8

C12H22ClF3N4O2 (±0.3 kcal/mol):

isomer	ΔH relative to the lowest isomer listed (kcal/mol)
CO[C@](N)(NC(C)=O)[C@]1(CCl)[C@H](N(C)C)NC[C@H]1C(F)(F)F	0.0
CO[C@](N)(NC(C)=O)[C@@]1(CCl)[C@H](N(C)C)NC[C@@H]1C(F)(F)F	1.8
CO[C@](N)(NC(C)=O)[C@@]1(CCl)[C@H](C(F)(F)F)CN[C@@H]1N(C)C	2.5
CO[C@](N)(NC(C)=O)[C@]1(CCl)[C@H](N(C)C)NC[C@@H]1C(F)(F)F	3.3

C14H22F3N3O2S (±1 kcal/mol):

isomer	ΔH relative to the lowest isomer listed (kcal/mol)
N[C@H](OC(F)(F)F)[C@H]1CC[C@@H]2C[C@](N)(C(=O)N[C@@H]3CCCS3)[C@@H]21	0.0
CC(=O)N1CC[C@H](OC(F)(F)F)C[C@H]2CNC[C@@]3(N)CCS[C@]213	7.9

C11H15FN2O4S (±0.3 kcal/mol):

isomer	ΔH relative to the lowest isomer listed (kcal/mol)
CS(=O)(=O)c1ncncc1O[C@]1(O)CCCC[C@@H]1F	0.0
CS(=O)(=O)c1ncncc1O[C@]1(O)CCCC[C@H]1F	2.0